Electron affinities of radicals, computed (isolated molecules, 298.15 K, from a machine-learned potential, ±0.5 kcal/mol)

| radical | anion | electron affinity (kcal/mol) |
| --- | --- | --- |
| [NH]C(=O)CC(=O)CO | [NH-]C(=O)CC(=O)CO | 85.7 |
| NC(=O)[CH]C(=O)CO | NC(=O)[CH-]C(=O)CO | 72.4 |
| NC(=O)CC(=O)[CH]O | NC(=O)CC(=O)[CH-]O | 48.1 |
| NC(=O)CC(=O)C[O] | NC(=O)CC(=O)C[O-] | 62.8 |
| NC[CH]C(=O)C(O)CCl | NC[CH-]C(=O)C(O)CCl | 59.0 |
| NCCC(=O)C([O])CCl | NCCC(=O)C([O-])CCl | 61.8 |
| NC[CH]C(=O)C(O)O | NC[CH-]C(=O)C(O)O | 57.6 |
| NCCC(=O)[C](O)O | NCCC(=O)[C-](O)O | 23.1 |
| NCCC(=O)C([O])O | NCCC(=O)C([O-])O | 61.2 |
| [NH]c1ccc(C(O)C(=O)CCCO)cc1 | [NH-]c1ccc(C(O)C(=O)CCCO)cc1 | 47.9 |
| Nc1ccc([C](O)C(=O)CCCO)cc1 | Nc1ccc([C-](O)C(=O)CCCO)cc1 | 44.4 |
| Nc1ccc(C([O])C(=O)CCCO)cc1 | Nc1ccc(C([O-])C(=O)CCCO)cc1 | 65.0 |
| Nc1ccc(C(O)C(=O)[CH]CCO)cc1 | Nc1ccc(C(O)C(=O)[CH-]CCO)cc1 | 59.9 |
| [NH]c1ccc(CC(=O)C(O)CCO)cc1 | [NH-]c1ccc(CC(=O)C(O)CCO)cc1 | 49.2 |
| Nc1ccc([CH]C(=O)C(O)CCO)cc1 | Nc1ccc([CH-]C(=O)C(O)CCO)cc1 | 52.3 |
| Nc1ccc(CC(=O)[C](O)CCO)cc1 | Nc1ccc(CC(=O)[C-](O)CCO)cc1 | 39.6 |
| Nc1ccc(CC(=O)C([O])CCO)cc1 | Nc1ccc(CC(=O)C([O-])CCO)cc1 | 63.0 |
| O=C([CH]Br)C(O)Cl | O=C([CH-]Br)C(O)Cl | 67.7 |
| O=C(CBr)[C](O)Cl | O=C(CBr)[C-](O)Cl | 49.0 |
| O=C([CH]Br)C(O)c1cccs1 | O=C([CH-]Br)C(O)c1cccs1 | 61.8 |
| O=C(CBr)[C](O)c1cccs1 | O=C(CBr)[C-](O)c1cccs1 | 49.0 |
| [O]C(C(=O)CBr)c1cccs1 | O=C(CBr)C([O-])c1cccs1 | 72.9 |
| O=C([CH]C(F)(F)F)C(O)C1CO1 | O=C([CH-]C(F)(F)F)C(O)C1CO1 | 74.5 |
| O=C(CC(F)(F)F)[C](O)C1CO1 | O=C(CC(F)(F)F)[C-](O)C1CO1 | 49.1 |
| [O]C(C(=O)CC(F)(F)F)C1CO1 | O=C(CC(F)(F)F)C([O-])C1CO1 | 72.8 |
| O=C([CH]C1CC1)C(O)Br | O=C([CH-]C1CC1)C(O)Br | 56.2 |
| O=C(CC1CC1)[C](O)Br | O=C(CC1CC1)[C-](O)Br | 41.2 |
| O=C([CH]C1CC1)C(O)[N+](=O)[O-] | O=C([CH-]C1CC1)C(O)[N+](=O)[O-] | 61.7 |
| O=C([CH]C1CCC1)C(O)C(F)F | O=C([CH-]C1CCC1)C(O)C(F)F | 57.7 |
| O=C(CC1CCC1)[C](O)C(F)F | O=C(CC1CCC1)[C-](O)C(F)F | 46.0 |
| [O]C(C(=O)CC1CCC1)C(F)F | O=C(CC1CCC1)C([O-])C(F)F | 64.9 |
| O=C([CH]C1CCC1)C(O)CO | O=C([CH-]C1CCC1)C(O)CO | 55.7 |
| O=C(CC1CCC1)[C](O)CO | O=C(CC1CCC1)[C-](O)CO | 41.0 |
| [O]C(CO)C(=O)CC1CCC1 | O=C(CC1CCC1)C([O-])CO | 59.0 |
| [O]CC(O)C(=O)CC1CCC1 | O=C(CC1CCC1)C(O)C[O-] | 67.1 |